Calculated positions (Å) and forces (kcal/mol/Å, ±0.2), distorted molecules. Atoms in the order of the SMILES, hydrogens last

CCNC(=O)CP(=O)(O)O

Energy above the relaxed shape: 7.5 kcal/mol

atom  x (Å)   y (Å)   z (Å)   Fx (kcal/mol/Å)  Fy (kcal/mol/Å)  Fz (kcal/mol/Å)
C1    -1.469  2.379   -0.091  -5.9             -3.5             -28.5
C2    0.019   2.338   -0.326  17.1             20.0             -7.3
N3    0.512   1.051   -0.787  1.4              2.8              94.9
C4    0.787   0.084   0.115   -27.4            12.7             53.1
O5    0.638   0.276   1.379   14.0             -11.9            -71.4
C6    1.164   -1.263  -0.434  26.4             -3.9             -13.9
P7    0.309   -2.633  0.400   11.7             3.1              -27.4
O8    0.644   -3.959  -0.080  7.3              -11.3            0.6
O9    0.558   -2.358  1.895   1.5              8.3              18.1
O10   -1.171  -2.245  0.055   -19.0            17.6             3.8
H11   -2.019  2.109   -1.008  5.8              1.0              6.8
H12   -1.722  1.671   0.658   -7.6             -12.4            17.2
H13   -1.818  3.360   0.189   2.4              7.2              5.3
H14   0.566   2.617   0.583   -4.1             -7.7             -4.3
H15   0.333   3.060   -1.082  -4.7             1.0              -0.2
H16   0.539   0.822   -1.708  1.4              -13.0            -67.6
H17   2.244   -1.415  -0.213  -12.4            1.1              -3.0
H18   1.055   -1.330  -1.550  -1.5             0.2              25.4
H19   0.586   -1.379  2.038   0.2              -0.7             1.1
H20   -1.692  -3.007  -0.172  -6.7             -10.6            -2.5

CN(C)/C=C/C(=O)CP(C)C

Energy above the relaxed shape: 47.0 kcal/mol

atom  x (Å)   y (Å)   z (Å)   Fx (kcal/mol/Å)  Fy (kcal/mol/Å)  Fz (kcal/mol/Å)
C1    0.589   -1.697  -2.563  137.1            -6.1             47.0
N2    0.502   -2.262  -1.255  6.5              -25.1            26.2
C3    0.799   -3.748  -1.193  -40.9            61.0             117.5
C4    0.580   -1.464  -0.126  12.9             71.0             -128.2
C5    0.711   -0.065  -0.151  14.6             -57.1            -61.0
C6    0.873   0.584   1.081   -52.6            70.2             18.8
O7    0.677   0.041   2.138   10.1             -33.6            47.9
C8    0.867   2.142   1.105   31.6             -34.4            -65.4
P9    -0.714  3.058   1.166   12.7             16.4             -31.9
C10   -1.679  2.291   -0.228  0.9              -82.0            77.8
C11   -1.433  2.313   2.599   -3.9             28.7             45.3
H12   0.041   -0.868  -2.629  -53.4            70.9             -14.2
H13   0.424   -2.432  -3.227  -29.5            -52.1            -57.5
H14   1.736   -1.414  -2.812  -50.7            -4.3             14.0
H15   0.550   -3.992  -0.063  11.1             3.6              -49.9
H16   0.102   -4.280  -1.751  -18.3            -19.4            -30.6
H17   1.811   -3.995  -1.288  33.9             -5.0             -18.2
H18   0.544   -1.910  0.754   -3.6             -49.1            88.0
H19   0.869   0.488   -1.105  -5.2             -12.7            20.7
H20   1.475   2.445   1.922   12.0             10.4             16.2
H21   1.389   2.367   0.129   -8.8             14.0             22.8
H22   -1.765  1.138   -0.034  7.5              41.2             -7.2
H23   -2.685  2.583   -0.210  -31.0            22.0             -1.1
H24   -1.268  2.378   -1.159  26.8             14.8             -53.3
H25   -0.906  2.706   3.529   -10.9            -12.3            -27.8
H26   -1.381  1.250   2.602   -6.1             -19.9            1.7
H27   -2.441  2.732   2.664   -2.9             -11.2            2.4

Cc1ccc([C@@H](NC(F)(F)F)C(=O)O)cc1

Energy above the relaxed shape: 6.5 kcal/mol

atom  x (Å)   y (Å)   z (Å)   Fx (kcal/mol/Å)  Fy (kcal/mol/Å)  Fz (kcal/mol/Å)
C1    -1.016  0.103   4.123   0.6              0.4              0.3
C2    -0.613  0.010   2.679   0.1              -0.1             -0.4
C3    -0.488  -1.228  2.049   -0.1             0.6              -0.2
C4    -0.137  -1.315  0.708   -0.2             -0.2             0.6
C5    0.099   -0.164  -0.035  0.2              0.3              -0.4
C6    0.461   -0.266  -1.501  -0.8             1.0              -1.1
N7    -0.650  0.162   -2.344  0.8              13.3             6.5
C8    -0.661  -0.402  -3.623  20.2             95.2             -1.2
F9    -1.588  0.187   -4.369  -6.3             13.8             -6.5
F10   0.509   -0.301  -4.296  12.3             10.8             -6.2
F11   -0.903  -1.605  -3.566  -28.0            -133.8           6.6
C12   1.699   0.575   -1.763  -0.3             0.5              -0.1
O13   1.671   1.712   -2.155  0.2              -0.3             0.2
O14   2.825   -0.081  -1.453  0.5              0.0              0.1
C15   -0.018  1.077   0.585   0.1              0.5              0.1
C16   -0.372  1.159   1.927   0.2              0.0              -0.2
H17   -0.640  1.018   4.576   -0.2             -0.3             -0.2
H18   -2.101  0.104   4.223   -0.5             0.0              -0.1
H19   -0.633  -0.743  4.691   0.0              -0.2             0.1
H20   -0.665  -2.133  2.614   0.0              -0.3             0.3
H21   -0.048  -2.286  0.237   0.2              -0.1             -0.1
H22   0.690   -1.305  -1.730  0.4              -0.3             0.2
H23   -0.679  1.172   -2.418  0.9              0.2              1.4
H24   3.556   0.537   -1.587  0.0              -0.1             -0.2
H25   0.178   1.984   0.026   -0.1             -0.5             0.3
H26   -0.453  2.130   2.397   -0.1             -0.2             0.0

c1ccc2c(-c3ccncc3)c[nH]c2c1

Energy above the relaxed shape: 10.3 kcal/mol

atom  x (Å)   y (Å)   z (Å)   Fx (kcal/mol/Å)  Fy (kcal/mol/Å)  Fz (kcal/mol/Å)
C1    -0.061  -3.772  -0.006  -1.4             9.7              -13.3
C2    0.883   -3.012  0.686   -19.3            1.1              -17.6
C3    0.858   -1.649  0.596   21.4             44.4             36.3
C4    -0.148  -0.985  -0.134  -8.1             8.4              -1.2
C5    -0.559  0.406   -0.351  52.7             -18.9            17.7
C6    0.178   1.591   0.138   -28.4            -3.3             -18.5
C7    -0.571  2.736   0.422   54.0             34.3             15.8
C8    0.171   3.875   0.844   -19.3            5.1              7.7
N9    1.509   3.934   1.019   -28.2            2.7              -0.1
C10   2.163   2.822   0.733   2.3              -15.3            -17.5
C11   1.569   1.660   0.235   -0.9             -10.3            12.2
C12   -1.625  0.342   -1.175  -35.5            56.0             -16.9
N13   -1.991  -0.928  -1.448  47.3             -4.2             36.0
C14   -1.095  -1.762  -0.815  6.5              -21.2            -2.4
C15   -1.020  -3.160  -0.788  -32.3            -15.1            -12.1
H16   0.014   -4.834  0.013   -2.9             -13.3            1.4
H17   1.590   -3.531  1.259   22.5             -8.0             17.4
H18   1.575   -1.051  1.245   -21.3            -17.4            -25.0
H19   -1.631  2.799   0.357   -12.8            -3.7             -0.9
H20   -0.370  4.801   1.130   8.4              -15.8            -8.3
H21   3.232   2.867   0.824   8.0              -0.8             3.1
H22   2.169   0.776   0.008   -3.2             9.7              0.1
H23   -2.202  1.197   -1.598  13.9             -21.3            9.3
H24   -2.701  -1.193  -2.033  -41.2            -16.1            -33.7
H25   -1.782  -3.776  -1.323  17.5             13.4             10.2

CC(=O)[C@@H](CN)N=O

Energy above the relaxed shape: 22.7 kcal/mol

atom  x (Å)   y (Å)   z (Å)   Fx (kcal/mol/Å)  Fy (kcal/mol/Å)  Fz (kcal/mol/Å)
C1    -0.776  -1.164  -1.817  -0.4             0.7              -0.2
C2    -0.408  -1.321  -0.371  0.8              -3.5             1.0
O3    -0.125  -2.390  0.123   -1.1             2.1              -1.1
C4    -0.336  -0.081  0.502   6.8              -4.9             4.0
C5    1.130   0.437   0.510   47.0             -63.1            24.0
N6    1.403   1.524   1.417   2.5              -9.3             0.1
N7    -1.152  1.016   -0.037  0.7              0.7              -1.7
O8    -1.674  1.686   0.826   -0.4             0.4              0.8
H9    -0.668  -2.119  -2.321  0.0              -0.1             0.1
H10   -1.803  -0.806  -1.897  0.4              -0.2             -0.1
H11   -0.148  -0.408  -2.290  0.0              0.0              0.0
H12   -0.642  -0.320  1.522   -0.3             0.2              -0.2
H13   1.938   -0.674  0.853   -59.1            80.1             -25.8
H14   1.399   0.743   -0.501  3.9              -4.1             1.0
H15   0.869   2.350   1.190   -0.6             0.9              -1.9
H16   1.179   1.270   2.369   -0.2             0.1              0.1

COc1ccc([C@@H]2CC[C@H](C(F)F)C2=O)cc1

Energy above the relaxed shape: 8.9 kcal/mol

atom  x (Å)   y (Å)   z (Å)   Fx (kcal/mol/Å)  Fy (kcal/mol/Å)  Fz (kcal/mol/Å)
C1    -4.478  3.049   0.009   8.7              -32.8            -14.8
O2    -4.107  1.648   -0.018  -30.1            28.3             1.5
C3    -2.807  1.384   -0.022  35.5             -32.0            1.0
C4    -1.777  2.329   0.001   -1.2             22.8             -4.4
C5    -0.436  1.913   -0.008  -7.0             -26.0            12.4
C6    -0.078  0.541   0.031   -31.6            36.7             -10.6
C7    1.310   0.106   0.005   63.5             6.5              -5.3
C8    1.816   -0.630  -1.277  -38.8            4.9              1.6
C9    3.059   -1.337  -0.846  10.1             -37.7            9.1
C10   2.803   -1.801  0.609   19.6             2.3              -1.9
C11   2.347   -3.235  0.783   -19.3            23.4             -33.0
F12   1.245   -3.395  -0.070  17.2             -7.4             13.6
F13   3.291   -4.113  0.416   2.7              -3.3             -5.0
C14   1.749   -0.854  1.121   -32.1            -0.6             -9.9
O15   1.225   -0.927  2.200   3.7              -0.3             10.6
C16   -1.112  -0.385  -0.019  -35.9            4.3              6.3
C17   -2.469  0.001   -0.027  21.2             18.9             1.5
H18   -5.545  3.060   -0.012  -13.5            0.4              1.1
H19   -4.087  3.538   -0.871  2.2              5.1              -5.6
H20   -4.104  3.513   0.889   6.2              9.5              17.7
H21   -2.016  3.422   0.009   8.5              -28.3            0.1
H22   0.345   2.643   0.071   4.8              7.1              -3.1
H23   2.028   0.971   0.145   -18.5            -11.6            -2.3
H24   1.987   0.036   -2.114  -0.8             5.6              -0.5
H25   1.000   -1.326  -1.582  17.3             5.8              3.9
H26   3.933   -0.712  -0.843  5.9              13.2             -1.1
H27   3.311   -2.181  -1.495  -2.4             1.2              2.2
H28   3.673   -1.658  1.249   4.1              -3.6             -0.7
H29   2.025   -3.452  1.771   -7.6             -5.3             19.1
H30   -0.904  -1.438  0.016   3.9              -7.9             -0.9
H31   -3.274  -0.722  0.008   3.4              0.6              -2.4